**Computed deprotonation enthalpies (gas phase, 298.15 K, ±2 kJ/mol)**

**C=C(C)CC(O)[Si](C)(C)C**

ion formed	atom	deprotonation enthalpy (kJ/mol)
C=C(C)CC([O-])[Si](C)(C)C	O	1539

**NC(Oc1ccccc1)C(=O)NCC1CCC1**

ion formed	atom	deprotonation enthalpy (kJ/mol)
NC(Oc1ccccc1)C(=O)[N-]CC1CCC1	N	1462
N[C-](Oc1ccccc1)C(=O)NCC1CCC1	C	1556

**CN(C=CC(=O)O)CC1CO1**

ion formed	atom	deprotonation enthalpy (kJ/mol)
CN(C=CC(=O)[O-])CC1CO1	O	1464

**O=C(O)C1CNC(B(O)OC(F)F)O1**

ion formed	atom	deprotonation enthalpy (kJ/mol)
O=C([O-])C1CNC(B(O)OC(F)F)O1	O	1334
O=C(O)C1CNC(B([O-])OC(F)F)O1	O	1424
O=C(O)[C-]1CNC(B(O)OC(F)F)O1	C	1485
O=C(O)C1C[N-]C(B(O)OC(F)F)O1	N	1521

**CCCC(CN)C(=O)NCC(C)(C)C**

ion formed	atom	deprotonation enthalpy (kJ/mol)
CCCC(CN)C(=O)[N-]CC(C)(C)C	N	1490
CCC[C-](CN)C(=O)NCC(C)(C)C	C	1560

**CCC1CCC(C=O)CC1**

ion formed	atom	deprotonation enthalpy (kJ/mol)
CCC1CC[C-](C=O)CC1	C	1519

**CC(=O)OCC(=O)NO**

ion formed	atom	deprotonation enthalpy (kJ/mol)
CC(=O)OCC(=O)[N-]O	N	1413
CC(=O)OCC(=O)N[O-]	O	1458
[CH2-]C(=O)OCC(=O)NO	C	1476
CC(=O)O[CH-]C(=O)NO	C	1504

**O=S(=O)(NC1CCCCS1)c1cnncc1C#Cc1nnsc1Br**

ion formed	atom	deprotonation enthalpy (kJ/mol)
O=S(=O)([N-]C1CCCCS1)c1cnncc1C#Cc1nnsc1Br	N	1348